Distorted molecules: computed positions (Å) and forces (eV/Å, ±0.009); atoms in the order of the SMILES, hydrogens last

# COC/C(=N/O)C(C)C

Energy above the relaxed shape: 0.160 eV

atom,x (Å),y (Å),z (Å),Fx (eV/Å),Fy (eV/Å),Fz (eV/Å)
C1,-0.514,-2.483,-0.295,-0.035,-0.003,0.013
O2,-0.006,-1.539,-1.216,0.005,0.129,-0.064
C3,-0.852,-0.410,-1.338,0.774,1.088,-1.927
C4,-0.774,0.487,-0.133,0.035,0.045,-0.061
N5,-1.880,0.611,0.501,0.001,0.000,-0.026
O6,-1.752,1.445,1.626,0.006,-0.022,-0.011
C7,0.528,1.123,0.284,0.021,-0.011,-0.008
C8,1.464,1.358,-0.896,0.011,0.000,0.020
C9,1.206,0.264,1.355,0.021,0.009,-0.020
H10,0.193,-3.307,-0.266,0.005,0.001,-0.006
H11,-0.616,-2.059,0.707,0.002,-0.005,-0.002
H12,-1.491,-2.854,-0.617,0.002,0.003,-0.001
H13,-1.892,-0.715,-1.480,0.019,0.037,-0.078
H14,-0.479,0.173,-2.315,-0.845,-1.280,2.159
H15,-2.648,1.453,1.967,0.004,0.003,-0.003
H16,0.276,2.083,0.734,-0.007,0.002,0.001
H17,1.003,1.991,-1.655,0.002,0.003,-0.008
H18,2.368,1.858,-0.549,-0.002,0.004,0.004
H19,1.755,0.416,-1.359,-0.003,0.001,0.000
H20,1.490,-0.703,0.941,0.002,-0.001,0.000
H21,2.110,0.759,1.710,-0.004,0.000,0.002
H22,0.545,0.105,2.205,-0.017,-0.001,0.014

# N#C[C@](O)(Cc1ccco1)c1ccccc1

Energy above the relaxed shape: 5.321 eV

atom,x (Å),y (Å),z (Å),Fx (eV/Å),Fy (eV/Å),Fz (eV/Å)
N1,-1.936,1.868,-1.079,-5.956,4.249,-1.729
C2,-1.026,1.311,-0.799,3.168,-3.455,0.862
C3,-0.042,0.357,-0.542,5.743,-1.351,-0.634
O4,0.621,-0.112,-1.795,1.097,3.406,2.216
C5,-0.363,-0.868,0.224,-3.108,-2.737,3.380
C6,-1.582,-1.690,-0.354,8.618,1.943,-2.746
C7,-2.805,-1.896,-0.164,-7.177,-1.098,3.069
C8,-3.453,-2.751,-1.157,16.445,4.571,0.285
C9,-2.332,-2.927,-2.026,-0.874,-0.044,-0.656
O10,-1.137,-2.234,-1.629,-3.947,-1.541,1.163
C11,1.061,1.091,0.282,1.167,-0.085,1.097
C12,2.423,0.757,0.261,-3.479,-6.814,-8.984
C13,3.389,1.168,0.938,-1.139,6.416,7.690
C14,2.934,2.153,1.943,2.521,1.523,-0.654
C15,1.656,2.693,1.985,3.580,-4.235,-1.458
C16,0.756,2.028,1.260,-3.503,-1.534,-3.311
H17,0.124,-0.771,-2.188,-1.876,-2.021,-0.922
H18,-0.637,-0.623,1.305,-0.041,0.171,-1.362
H19,0.481,-1.595,0.467,-0.610,1.253,-1.270
H20,-3.311,-1.590,0.765,0.299,0.039,-0.635
H21,-4.265,-3.040,-1.354,-11.502,-3.942,-2.091
H22,-2.283,-3.478,-3.019,0.158,0.938,1.592
H23,2.818,-0.008,-0.595,-1.596,1.608,1.677
H24,4.363,1.063,0.864,4.251,-1.184,-0.624
H25,3.712,2.759,2.446,-0.366,-0.757,0.043
H26,1.389,3.395,2.601,-1.170,3.860,3.293
H27,-0.288,2.242,1.220,-0.704,0.819,0.710

# C=C(/C=C\CF)c1ccc(C)cc1

Energy above the relaxed shape: 2.166 eV

atom,x (Å),y (Å),z (Å),Fx (eV/Å),Fy (eV/Å),Fz (eV/Å)
C1,1.896,0.454,-1.551,0.712,2.233,4.438
C2,1.125,0.709,-0.363,1.063,-0.155,-5.926
C3,1.484,1.780,0.568,4.384,-4.550,-0.310
C4,2.713,1.690,1.180,-3.535,4.070,0.230
C5,3.817,0.863,0.979,0.163,-3.786,-0.844
F6,4.365,0.516,2.168,0.769,-0.050,1.713
C7,-0.217,0.115,-0.442,1.013,0.311,4.312
C8,-0.908,-0.280,-1.519,-2.432,-0.198,-3.041
C9,-2.230,-0.795,-1.421,0.998,-0.284,4.152
C10,-2.794,-1.096,-0.100,4.486,1.616,-3.611
C11,-4.048,-1.724,0.012,-3.748,-1.457,0.537
C12,-1.931,-0.778,0.950,-4.751,-1.623,3.614
C13,-0.775,-0.164,0.843,3.923,2.036,1.134
H14,1.651,-0.302,-2.241,-0.256,-0.630,-0.635
H15,2.886,0.991,-1.596,-1.170,-0.745,-0.387
H16,0.760,2.394,0.870,-2.501,2.571,1.264
H17,2.935,2.474,1.894,-0.139,0.166,0.227
H18,3.514,-0.078,0.533,-0.159,-0.264,-0.414
H19,4.590,1.214,0.383,1.346,1.226,-1.181
H20,-0.585,-0.086,-2.558,0.180,-0.047,0.774
H21,-2.778,-1.061,-2.257,-0.869,-0.331,-1.616
H22,-4.825,-1.023,0.372,0.233,-0.193,-0.151
H23,-4.082,-2.552,0.734,0.269,0.225,-0.093
H24,-4.439,-2.149,-0.932,0.382,0.363,0.355
H25,-2.372,-0.963,2.024,0.989,0.197,-2.022
H26,-0.174,0.132,1.837,-1.347,-0.704,-2.519